Distorted molecules: calculated positions (Å), displacements from the relaxed shape (Å), forces (eV/Å, ±0.009) and work on the way back, half of force times distance (eV); atoms in the order of the SMILES, hydrogens last

C/N=C(\CC(N)=O)C(F)(F)F

atom x y z dx dy dz Fx Fy Fz work
C1 -1.302 1.094 1.560 0.000 0.000 0.000 0.058 -0.095 -0.019 0.000
N2 -1.156 1.193 0.120 0.000 0.000 0.000 -0.015 0.071 -0.299 0.000
C3 -0.634 0.242 -0.528 0.000 0.000 0.000 0.241 -1.001 1.285 0.000
C4 -0.112 -1.081 -0.008 0.000 0.000 0.000 -0.019 -0.117 0.437 0.000
C5 1.153 -0.925 0.832 0.000 0.000 0.000 0.022 -0.059 0.102 0.000
N6 2.247 -0.512 0.148 0.000 0.000 0.000 -0.016 -0.012 -0.022 0.000
O7 1.165 -1.158 2.024 0.000 0.000 0.000 -0.006 0.028 -0.083 0.000
C8 -0.477 0.307 -1.985 0.039 -0.119 0.043 -1.635 5.359 -2.546 0.405
F9 -0.904 1.607 -2.458 0.000 0.000 0.000 0.668 -2.050 0.968 0.000
F10 -1.229 -0.510 -2.670 0.000 0.000 0.000 -0.041 -1.225 0.019 0.000
F11 0.771 0.251 -2.413 0.000 0.000 0.000 0.664 -0.863 0.176 0.000
H12 -0.602 1.797 2.011 0.000 0.000 0.000 -0.001 0.008 -0.012 0.000
H13 -2.305 1.425 1.817 0.000 0.000 0.000 -0.006 0.013 -0.022 0.000
H14 -1.112 0.106 1.978 0.000 0.000 0.000 0.000 0.013 0.003 0.000
H15 -0.857 -1.550 0.630 0.000 0.000 0.000 0.036 -0.036 -0.008 0.000
H16 0.088 -1.749 -0.844 0.000 0.000 0.000 0.014 -0.048 -0.003 0.000
H17 2.208 -0.290 -0.829 0.000 0.000 0.000 0.031 0.004 0.028 0.000
H18 3.097 -0.364 0.660 0.000 0.000 0.000 0.003 0.009 -0.002 0.000

Sum of the work: 0.405 eV. Energy above the relaxed shape: 0.440 eV

Cc1ccc(NC(=O)NC(=O)O)cc1

atom x y z dx dy dz Fx Fy Fz work
C1 -1.825 -1.909 3.492 -0.032 -0.047 -0.071 2.198 2.671 1.850 0.164
C2 -1.155 -1.243 2.311 0.015 0.006 -0.030 -1.888 -2.399 -1.023 0.006
C3 -0.343 -0.116 2.475 -0.002 0.017 0.036 -0.160 -1.055 -0.163 0.012
C4 0.257 0.414 1.381 0.047 -0.038 0.072 -0.771 -0.720 -3.992 0.148
C5 -0.022 -0.089 0.013 0.034 -0.017 -0.030 -0.127 0.401 2.320 0.040
N6 0.576 0.583 -1.106 0.024 0.002 -0.059 -0.676 -0.079 4.873 0.152
C7 0.313 0.275 -2.345 -0.122 0.012 0.007 7.838 8.620 0.557 0.424
O8 -0.170 -0.575 -2.863 0.039 0.065 -0.022 -5.994 -8.304 -4.235 0.340
N9 1.172 1.159 -3.204 0.006 0.054 0.020 -1.240 -0.147 -1.193 0.020
C10 1.948 2.319 -2.895 -0.003 0.144 0.029 -5.786 -10.221 -13.251 0.919
O11 2.176 2.662 -1.905 -0.004 0.048 -0.087 3.586 6.559 15.692 0.532
O12 2.445 2.665 -4.029 -0.014 -0.042 0.019 2.361 3.491 -1.833 0.107
C13 -0.891 -1.173 -0.106 -0.011 0.015 -0.028 -0.247 -1.249 1.004 0.022
C14 -1.472 -1.842 1.031 -0.050 -0.085 -0.039 4.167 6.033 1.251 0.385
H15 -2.678 -1.371 3.820 0.079 0.029 0.038 -1.281 0.437 -0.201 0.048
H16 -2.038 -2.928 3.485 -0.075 0.000 0.063 -0.179 -1.649 -0.580 0.012
H17 -1.173 -1.699 4.380 -0.016 0.031 -0.056 -0.198 -0.630 -0.546 -0.007
H18 -0.101 0.276 3.449 0.015 -0.009 0.038 -0.169 -0.018 0.204 -0.003
H19 0.865 1.262 1.403 0.009 -0.054 -0.002 0.975 1.176 0.427 0.028
H20 1.216 1.348 -0.868 0.075 -0.031 -0.024 -0.572 -0.458 -0.572 0.007
H21 1.055 0.912 -4.224 -0.009 0.057 -0.031 0.237 0.585 1.908 0.014
H22 2.977 3.443 -3.734 -0.024 -0.011 0.035 -0.069 -0.512 -1.171 0.017
H23 -1.040 -1.634 -1.048 0.047 -0.032 0.001 -0.211 -0.019 -0.837 0.005
H24 -2.065 -2.655 1.025 -0.007 -0.028 0.060 -1.794 -2.512 -0.489 -0.027

Sum of the work: 3.366 eV. Energy above the relaxed shape: 3.223 eV

CSCC[C@H](N)Br

atom x y z dx dy dz Fx Fy Fz work
C1 -1.482 -1.524 -1.290 0.048 -0.114 -0.090 -2.769 -3.186 14.981 0.559
S2 -2.021 -0.144 0.048 -0.145 0.028 -0.012 1.851 -1.967 -0.497 0.159
C3 -0.715 0.981 -0.381 -0.018 -0.130 0.043 -1.366 4.573 -0.845 0.303
C4 0.745 0.900 -0.368 -0.040 0.148 0.029 -14.147 -24.682 6.547 1.449
C5 1.277 0.332 0.947 -0.119 -0.038 0.010 2.386 -1.201 0.236 0.118
N6 0.929 -0.988 1.465 -0.033 -0.126 0.021 0.705 2.609 2.008 0.155
Br7 1.019 2.223 2.348 -0.075 0.287 0.122 0.178 -1.528 -0.875 0.279
H8 -2.172 -2.167 -0.982 0.090 0.037 0.089 -2.875 -3.053 0.183 0.178
H9 -1.579 -1.062 -1.977 0.065 -0.079 0.218 -2.670 9.462 -15.750 2.177
H10 -0.609 -1.840 -1.153 -0.076 -0.012 -0.071 7.092 -2.417 1.524 0.309
H11 -0.766 1.870 0.278 0.123 -0.067 0.020 -1.337 -0.168 -0.060 0.077
H12 -1.035 1.337 -1.376 -0.076 -0.106 0.054 0.305 0.141 0.293 0.011
H13 0.899 -0.136 -1.135 -0.086 -0.058 -0.057 0.463 2.661 1.799 0.148
H14 1.260 1.463 -0.599 -0.071 -0.154 0.175 14.620 18.036 -7.434 2.558
H15 2.378 0.278 0.848 -0.101 -0.114 -0.034 -0.482 0.848 0.581 0.034
H16 1.541 -1.191 2.433 0.133 -0.085 0.119 -2.613 0.816 -3.364 0.409
H17 -0.099 -0.915 1.571 -0.053 -0.001 0.044 0.660 -0.948 0.673 0.002

Sum of the work: 8.925 eV. Energy above the relaxed shape: 7.967 eV

O=C/C=C\C(=O)CO

atom x y z dx dy dz Fx Fy Fz work
O1 -1.108 2.143 2.880 0.000 0.000 0.000 0.048 0.028 0.087 0.000
C2 -0.581 1.425 2.057 0.000 0.000 0.000 -0.227 0.216 0.200 0.000
C3 -1.336 1.004 0.853 0.000 0.000 0.000 -0.104 1.520 2.482 0.000
C4 -0.827 0.252 -0.070 0.067 0.020 0.082 -2.829 -1.903 -5.188 0.327
C5 0.452 -0.376 -0.279 0.000 0.000 0.000 1.127 -0.048 0.659 0.000
O6 1.332 -0.294 0.556 0.000 0.000 0.000 0.624 -0.236 0.057 0.000
C7 0.706 -1.144 -1.555 0.000 0.000 0.000 -0.207 0.037 -0.016 0.000
O8 1.997 -1.666 -1.591 0.000 0.000 0.000 -0.048 0.046 0.050 0.000
H9 0.448 1.072 2.169 0.000 0.000 0.000 0.004 -0.011 -0.019 0.000
H10 -2.347 1.392 0.818 0.000 0.000 0.000 0.040 -0.116 -0.154 0.000
H11 -1.570 0.021 -0.973 0.000 0.000 0.000 1.566 0.446 1.837 0.000
H12 -0.043 -1.941 -1.624 0.000 0.000 0.000 0.001 0.010 -0.005 0.000
H13 0.532 -0.468 -2.400 0.000 0.000 0.000 -0.004 0.007 -0.007 0.000
H14 2.412 -1.402 -0.759 0.000 0.000 0.000 0.009 0.005 0.019 0.000

Sum of the work: 0.327 eV. Energy above the relaxed shape: 0.347 eV

C=C[C@H](SC#N)B(O)O

atom x y z dx dy dz Fx Fy Fz work
C1 -0.696 -0.294 -2.243 0.015 -0.066 0.102 -1.712 2.235 -28.664 1.548
C2 -0.604 -0.396 -1.148 0.008 -0.008 -0.121 -3.262 -3.935 24.260 1.465
C3 0.510 -0.208 -0.406 -0.139 -0.056 -0.146 7.501 3.009 5.144 0.981
S4 1.228 -1.671 0.614 -0.007 0.028 0.054 3.432 1.111 -3.925 0.102
C5 0.037 -1.932 1.555 0.114 -0.003 -0.039 -10.153 -1.812 8.457 0.741
N6 -0.943 -2.080 2.365 0.061 -0.054 0.075 6.083 0.889 -5.133 0.031
B7 0.621 1.045 0.758 0.076 -0.006 -0.026 -6.924 -6.419 1.874 0.268
O8 1.236 2.088 0.557 -0.089 -0.042 0.038 4.030 7.697 -0.112 0.343
O9 -0.275 1.052 1.870 0.000 -0.026 0.008 1.514 0.442 -1.137 0.010
H10 -1.578 -0.528 -2.894 0.072 -0.151 -0.039 0.481 0.438 1.074 0.037
H11 0.178 -0.015 -3.057 0.034 -0.076 -0.114 -1.708 -0.584 2.524 0.151
H12 -1.489 -0.697 -0.379 -0.004 -0.022 0.072 1.422 0.524 -2.150 0.086
H13 1.458 0.092 -0.910 -0.011 0.035 0.038 -0.686 -0.684 -0.633 0.020
H14 1.105 2.843 1.237 -0.097 0.016 0.069 0.282 -2.218 -1.672 0.089
H15 -0.707 0.238 2.083 0.050 -0.031 0.031 -0.300 -0.694 0.094 -0.005

Sum of the work: 5.869 eV. Energy above the relaxed shape: 5.300 eV

CC[C@H]1CC[C@H](CC#N)C1=O

atom x y z dx dy dz Fx Fy Fz work
C1 -2.199 2.257 1.270 0.000 0.000 0.000 0.013 -0.016 0.015 0.000
C2 -1.830 1.416 0.057 0.000 0.000 0.000 0.023 -0.003 0.001 0.000
C3 -0.412 0.872 0.135 0.000 0.000 0.000 -0.022 -0.030 -0.051 0.000
C4 -0.113 -0.119 1.263 0.000 0.000 0.000 -0.688 -1.609 -3.106 0.000
C5 1.082 -0.929 0.744 0.000 0.000 0.000 -0.048 -0.024 -0.058 0.000
C6 0.734 -1.157 -0.725 0.000 0.000 0.000 0.036 0.011 0.016 0.000
C7 1.884 -1.465 -1.673 0.000 0.000 0.000 0.004 -0.021 -0.007 0.000
C8 2.539 -2.728 -1.329 0.000 0.000 0.000 -0.025 0.042 -0.010 0.000
N9 3.036 -3.725 -1.023 0.000 0.000 0.000 0.012 -0.026 0.007 0.000
C10 0.006 0.124 -1.122 0.000 0.000 0.000 0.010 -0.009 0.011 0.000
O11 -0.184 0.482 -2.259 0.000 0.000 0.000 -0.006 0.012 -0.021 0.000
H12 -2.156 1.669 2.188 0.000 0.000 0.000 0.000 0.006 -0.007 0.000
H13 -1.513 3.097 1.381 0.000 0.000 0.000 0.002 0.006 -0.003 0.000
H14 -3.206 2.657 1.179 0.000 0.000 0.000 -0.014 0.000 0.000 0.000
H15 -1.925 2.004 -0.856 0.000 0.000 0.000 0.000 0.009 -0.013 0.000
H16 -2.523 0.576 -0.039 0.000 0.000 0.000 -0.007 -0.010 0.003 0.000
H17 0.287 1.715 0.212 0.000 0.000 0.000 -0.004 0.004 0.011 0.000
H18 -0.973 -0.781 1.404 0.000 0.000 0.000 -0.011 -0.025 -0.063 0.000
H19 0.075 0.327 2.138 -0.015 -0.039 -0.077 0.721 1.691 3.277 0.165
H20 1.248 -1.855 1.290 0.000 0.000 0.000 0.003 -0.001 -0.005 0.000
H21 1.994 -0.330 0.815 0.000 0.000 0.000 0.006 0.001 0.002 0.000
H22 -0.011 -1.958 -0.792 0.000 0.000 0.000 -0.006 -0.012 0.002 0.000
H23 2.628 -0.668 -1.633 0.000 0.000 0.000 -0.001 0.000 0.001 0.000
H24 1.517 -1.516 -2.698 0.000 0.000 0.000 0.003 0.002 -0.001 0.000

Sum of the work: 0.165 eV. Energy above the relaxed shape: 0.150 eV